## Computed isomers (isolated molecules, 298.15 K, ±0.9 kJ/mol)

### C4H9NO3S

isomer                      ΔH relative to the lowest isomer listed (kJ/mol)
C[S@@](=O)C[C@H](N)C(=O)O   0.9
C[S@@](=O)C[C@@H](N)C(=O)O  0.0

### C9H10BClO3

isomer                      ΔH relative to the lowest isomer listed (kJ/mol)
OB(O)/C=C(/O)Cc1ccc(Cl)cc1  17.1
OB(O)/C=C(\O)Cc1ccc(Cl)cc1  0.0